Enthalpies of isomers of C14H18BrF3N2O2, computed (isolated molecules, 298.15 K, ±0.3 kcal/mol)

isomer	relative enthalpy (kcal/mol)
CO[C@@]1(O[C@@H](NC(F)(F)F)c2ccc(C)cc2)NCC[C@H]1Br	0.0
CO[C@@]1(O[C@H](NC(F)(F)F)c2ccc(C)cc2)NCC[C@@H]1Br	0.8
CO[C@@]1(O[C@@H](NC(F)(F)F)c2ccc(C)cc2)NCC[C@@H]1Br	1.5
CO[C@@]1(O[C@H](NC(F)(F)F)c2ccc(C)cc2)NCC[C@H]1Br	2.0